## Tautomers (computed, isolated molecules, 298.15 K, from a machine-learned potential, ±0.7 kcal/mol)

tautomer A               tautomer B               ΔH (A to B) (kcal/mol)  ΔG (A to B) (kcal/mol)
N#CCOC(=O)C(O)Cc1ccccc1  N#CCOC(O)C(O)=Cc1ccccc1  21.1                    20.8
N#CCOC(=O)C(O)Cc1ccccc1  N#CCOC(O)C(=O)Cc1ccccc1  11.3                    11.3
N#CCOC(=O)C(O)Cc1ccccc1  N#CCOC(O)=C(O)Cc1ccccc1  25.4                    24.8